Reaction enthalpies from bond strengths (calculated, gas phase, 298.15 K, bond dissociation enthalpies in kcal/mol, ±0.5 kcal/mol)

CC(C)CC=CCCO + OO → OCCO + CC(C)CC=CO; broken C-C in CC(C)CC=CCCO 102.4, O-O in OO 50.1; formed C-O in OCCO 95.7, C-O in CC(C)CC=CO 109.3; ΔH 152.5 - 205.0 = -52.5 kcal/mol